## Computed acidities (gas phase, 298.15 K, ±0.02 eV)

### C#CC=COCO

ion formed,atom,deprotonation enthalpy (eV)
[C-]#CC=COCO,C,15.734

### C#CCC=COCC

ion formed,atom,deprotonation enthalpy (eV)
[C-]#CCC=COCC,C,16.427